## Computed enthalpies of isomers (gas phase, 298.15 K)

### C9H15N3 (±0.5 kcal/mol)

| isomer | ΔH relative to the lowest isomer listed (kcal/mol) |
| --- | --- |
| CN(C)[C@@H]1CCCc2n[nH]cc21 | 10.2 |
| N#C[C@@H]1CC[C@H]2CCNC[C@@H]2N1 | 0.0 |
| CC(C)c1cnc(C(C)C)nn1 | 10.3 |
| Cc1ccccc1N(C)CNN | 23.8 |

### C13H21F2NO (±0.3 kcal/mol)

| isomer | ΔH relative to the lowest isomer listed (kcal/mol) |
| --- | --- |
| O=C(NC1CCCC1)[C@@H]1CCCC[C@H]1C(F)F | 0.0 |
| O=C(NC1CCCC1)[C@@H]1CCCC[C@@H]1C(F)F | 1.6 |

### C8H11NO (±0.2 kcal/mol)

| isomer | ΔH relative to the lowest isomer listed (kcal/mol) |
| --- | --- |
| C#CCC(=O)/C=C/N(C)C | 0.0 |
| C#CCC(=O)/C=C\N(C)C | 5.1 |

### C11H13N (±0.2 kcal/mol)

| isomer | ΔH relative to the lowest isomer listed (kcal/mol) |
| --- | --- |
| c1cc([C@@H]2[C@@H]3CCC[C@@H]32)ccn1 | 2.5 |
| c1cc([C@H]2[C@@H]3CCC[C@@H]32)ccn1 | 0.0 |

### C11H15N3O2S (±0.3 kcal/mol)

| isomer | ΔH relative to the lowest isomer listed (kcal/mol) |
| --- | --- |
| CC(=O)N[C@@H](c1c(C#N)c(C)cn1C)[C@H](O)S | 0.0 |
| CC(=O)N[C@@H](c1c(C#N)c(C)cn1C)[C@@H](O)S | 0.7 |

### C6H9NO3 (±0.2 kcal/mol)

| isomer | ΔH relative to the lowest isomer listed (kcal/mol) |
| --- | --- |
| CC(=O)C/C(=N\O)[C@@H]1CO1 | 0.0 |
| CC(=O)C/C(=N/O)[C@@H]1CO1 | 0.9 |

### C13H19N5 (±0.8 kcal/mol)

| isomer | ΔH relative to the lowest isomer listed (kcal/mol) |
| --- | --- |
| C(=N\[C@@H]1CCCCN1)/[C@@H]1CCc2ncnnc2C1 | 2.3 |
| c1cc(/N=N/[C@@H]2CC[C@H]3CCNC[C@@H]3C2)ncn1 | 0.0 |
| c1ncc(/N=N/[C@@H]2CNCC[C@@H]3CCC[C@H]32)cn1 | 13.0 |
| C(=N/[C@@H]1NCC[C@@H]2NCCC[C@H]21)/c1ccnnc1 | 13.7 |

### C8H13F3N4O3S2 (±0.3 kcal/mol)

| isomer | ΔH relative to the lowest isomer listed (kcal/mol) |
| --- | --- |
| C[C@@H](N)[C@@](CCS(C)(=O)=O)(OC(F)(F)F)c1nnns1 | 0.0 |
| C[C@@H](N)[C@](CCS(C)(=O)=O)(OC(F)(F)F)c1nnns1 | 0.7 |